One bond to hydrogen stretched or pressed, calculated positions (Å) and forces (kcal/mol/Å, ±0.2). Atoms in the order of the SMILES, hydrogens last

| molecule | bond | relaxed length (Å) | length (Å) | force on H, away from its neighbour (kcal/mol/Å) | energy above the relaxed shape (kcal/mol) |
| --- | --- | --- | --- | --- | --- |
| O=[N+]([O-])c1ccc([C@@H]2CC[C@@H](CF)CC2)cc1 | C8–H20 | 1.095 | 0.963 | 142.4 | 8.2 |
| COC/C=C/OCCCO | C1–H11 | 1.086 | 0.956 | 149.5 | 8.6 |
| C=CCN/C=C\C=O | C7–H17 | 1.101 | 1.013 | 79.9 | 3.2 |
| C#Cc1cccc(/C=C\P(C)C)c1 | C12–H23 | 1.089 | 1.002 | 86.8 | 3.5 |
| O=C(O)[C@H]1CC[C@H](c2ccco2)C1=O | C5–H18 | 1.090 | 1.200 | -60.2 | 3.6 |
| C[C@H]1O[C@@H]1C=O | C1–H8 | 1.089 | 0.959 | 146.6 | 8.4 |

# O=[N+]([O-])c1ccc([C@@H]2CC[C@@H](CF)CC2)cc1

Positions:
O1 -4.809 4.008 -0.011
N2 -4.477 3.133 0.775
O3 -5.078 2.855 1.802
C4 -3.268 2.362 0.464
C5 -2.568 2.649 -0.695
C6 -1.424 1.913 -0.976
C7 -0.983 0.904 -0.119
C8 0.259 0.116 -0.441
C9 -0.039 -1.375 -0.629
C10 1.225 -2.149 -0.982
C11 2.309 -1.960 0.075
C12 3.576 -2.690 -0.295
F13 3.338 -4.056 -0.391
C14 2.607 -0.476 0.275
C15 1.344 0.305 0.624
C16 -1.719 0.645 1.042
C17 -2.863 1.367 1.342
H18 -2.918 3.430 -1.351
H19 -0.867 2.124 -1.878
H20 0.608 0.451 -1.274
H21 -0.464 -1.775 0.296
H22 -0.794 -1.503 -1.405
H23 1.610 -1.795 -1.945
H24 1.003 -3.209 -1.098
H25 1.949 -2.372 1.024
H26 4.353 -2.546 0.458
H27 3.950 -2.356 -1.264
H28 3.355 -0.343 1.059
H29 3.037 -0.070 -0.647
H30 0.962 -0.040 1.588
H31 1.571 1.367 0.734
H32 -1.397 -0.134 1.721
H33 -3.439 1.175 2.233

Forces:
O1 0.0 -0.2 0.2
N2 0.2 0.1 -0.4
O3 -0.1 0.1 0.0
C4 0.6 -0.2 -0.2
C5 -0.6 0.4 0.3
C6 0.7 -0.9 -0.1
C7 -1.1 -1.3 2.8
C8 -48.7 -46.5 116.7
C9 -1.2 -1.3 2.9
C10 0.0 0.2 0.5
C11 -0.4 0.6 -0.2
C12 0.4 -0.4 0.7
F13 0.0 -0.1 0.0
C14 -0.7 0.4 -0.4
C15 -0.5 -1.6 2.4
C16 -0.1 0.1 -0.4
C17 -0.6 0.1 0.6
H18 0.0 0.2 -0.2
H19 0.1 0.3 -0.3
H20 51.1 49.7 -123.3
H21 0.0 -0.4 -0.6
H22 -0.2 -0.1 -0.4
H23 0.3 -0.1 -0.2
H24 -0.1 0.1 -0.2
H25 0.1 -0.1 -0.2
H26 -0.2 -0.1 0.0
H27 0.2 0.3 -0.5
H28 0.2 0.1 0.0
H29 0.1 -0.2 0.0
H30 0.4 0.2 0.4
H31 0.1 0.4 -0.1
H32 0.0 0.2 -0.2
H33 0.0 0.1 -0.1

# COC/C=C/OCCCO

Positions:
C1 2.141 -1.517 2.527
O2 1.908 -2.615 1.674
C3 0.567 -2.671 1.220
C4 0.233 -1.590 0.241
C5 -0.691 -0.669 0.526
O6 -1.109 0.359 -0.250
C7 -0.477 0.488 -1.523
C8 -1.063 1.686 -2.234
C9 -0.889 2.989 -1.467
O10 -1.773 3.105 -0.368
H11 3.052 -1.573 2.812
H12 1.981 -0.564 2.018
H13 1.486 -1.559 3.404
H14 -0.121 -2.624 2.074
H15 0.465 -3.652 0.757
H16 0.777 -1.585 -0.692
H17 -1.225 -0.677 1.468
H18 0.600 0.616 -1.371
H19 -0.636 -0.431 -2.094
H20 -2.124 1.523 -2.427
H21 -0.560 1.769 -3.200
H22 -1.109 3.833 -2.119
H23 0.153 3.085 -1.141
H24 -1.713 2.283 0.126

Forces:
C1 -136.1 9.7 -41.1
O2 -2.8 -0.9 -1.5
C3 0.5 -0.4 -0.4
C4 -0.7 0.1 0.8
C5 0.3 -0.8 0.7
O6 0.0 0.5 -0.7
C7 0.2 -0.5 -0.1
C8 0.3 -0.2 -0.7
C9 -0.5 0.0 -0.3
O10 0.2 0.4 0.0
H11 142.5 -9.2 44.3
H12 -2.5 0.3 -0.4
H13 -1.8 0.6 -1.0
H14 0.2 -0.1 -0.1
H15 0.0 0.2 0.0
H16 0.3 0.1 -0.6
H17 0.1 -0.1 -0.3
H18 -0.3 0.1 0.2
H19 0.0 0.4 0.2
H20 0.0 0.1 0.1
H21 -0.3 0.0 0.6
H22 0.1 -0.2 0.2
H23 0.2 0.1 0.1
H24 0.0 -0.3 0.0

# C=CCN/C=C\C=O

Positions:
C1 1.659 1.575 -0.315
C2 2.198 0.358 -0.319
C3 1.415 -0.925 -0.272
N4 -0.013 -0.744 -0.260
C5 -0.713 -0.610 0.873
C6 -2.025 -0.227 0.936
C7 -2.755 0.130 -0.241
O8 -2.295 0.103 -1.388
H9 2.281 2.456 -0.352
H10 0.587 1.718 -0.280
H11 3.276 0.244 -0.361
H12 1.698 -1.492 0.619
H13 1.684 -1.547 -1.128
H14 -0.516 -0.474 -1.101
H15 -0.166 -0.837 1.782
H16 -2.515 -0.180 1.896
H17 -3.713 0.429 -0.102

Forces:
C1 -0.7 -0.3 0.1
C2 0.6 0.7 -0.2
C3 0.6 -0.8 0.2
N4 -0.2 0.0 0.3
C5 0.2 0.1 1.0
C6 2.2 -0.9 -0.2
C7 70.2 -22.7 -5.2
O8 3.2 -0.3 -5.0
H9 0.2 0.2 -0.1
H10 0.6 0.0 0.0
H11 -0.6 -0.2 0.0
H12 -0.2 0.2 -0.3
H13 -0.2 0.1 0.1
H14 -0.3 0.2 -0.3
H15 0.0 -0.1 -0.3
H16 0.2 0.1 -0.1
H17 -75.7 23.7 9.9

# C#Cc1cccc(/C=C\P(C)C)c1

Positions:
C1 -0.528 -0.203 5.418
C2 -0.511 0.151 4.264
C3 -0.487 0.570 2.896
C4 -1.456 1.453 2.410
C5 -1.412 1.860 1.083
C6 -0.424 1.385 0.230
C7 0.543 0.484 0.694
C8 1.614 -0.045 -0.159
C9 1.609 -0.240 -1.489
P10 0.289 0.047 -2.707
C11 -1.027 -1.070 -2.072
C12 0.949 -1.020 -4.048
C13 0.508 0.102 2.036
H14 -0.540 -0.516 6.432
H15 -2.225 1.818 3.076
H16 -2.148 2.558 0.712
H17 -0.391 1.726 -0.795
H18 2.514 -0.327 0.378
H19 2.534 -0.613 -1.919
H20 -0.628 -2.056 -1.834
H21 -1.487 -0.647 -1.182
H22 -1.794 -1.165 -2.840
H23 1.784 -0.611 -4.421
H24 1.168 -2.029 -3.698
H25 0.215 -1.074 -4.851
H26 1.259 -0.575 2.421

Forces:
C1 0.1 0.1 -0.4
C2 0.2 0.0 -0.1
C3 -0.1 -0.2 0.2
C4 -0.2 0.1 0.4
C5 0.4 0.2 -0.5
C6 0.3 -0.7 0.5
C7 -0.9 0.7 -0.3
C8 0.1 0.1 0.0
C9 0.2 -0.1 -0.6
P10 -1.1 -0.7 0.3
C11 -0.2 0.1 0.2
C12 -68.3 -33.8 29.9
C13 -0.2 0.1 0.3
H14 -0.1 -0.1 0.4
H15 0.1 -0.1 -0.1
H16 -0.1 0.0 0.0
H17 0.0 0.1 -0.1
H18 0.4 -0.2 0.1
H19 -0.1 0.0 0.1
H20 -0.2 0.3 -0.2
H21 0.0 -0.1 0.2
H22 0.2 0.0 0.2
H23 72.3 35.7 -32.0
H24 -1.4 -0.7 0.7
H25 -1.3 -0.7 0.8
H26 0.1 -0.1 0.0

# O=C(O)[C@H]1CC[C@H](c2ccco2)C1=O

Positions:
O1 -1.562 0.706 3.943
C2 -0.585 0.440 3.301
O3 0.651 0.604 3.783
C4 -0.671 -0.147 1.902
C5 -1.977 0.110 1.157
C6 -1.596 -0.104 -0.311
C7 -0.206 0.534 -0.438
C8 0.649 0.051 -1.543
C9 1.293 0.663 -2.568
C10 1.982 -0.370 -3.285
C11 1.704 -1.524 -2.635
O12 0.891 -1.291 -1.568
C13 0.414 0.313 0.942
O14 1.575 0.483 1.235
H15 1.295 0.472 3.063
H16 -0.510 -1.226 2.012
H17 -2.782 -0.538 1.491
H18 -2.322 1.243 1.347
H19 -1.518 -1.170 -0.530
H20 -2.310 0.331 -1.006
H21 -0.307 1.620 -0.538
H22 1.280 1.716 -2.784
H23 2.598 -0.264 -4.159
H24 1.988 -2.548 -2.792

Forces:
O1 0.8 -0.3 -0.5
C2 -0.5 0.3 1.4
O3 0.1 -0.2 -0.6
C4 -1.3 2.0 0.1
C5 -14.7 50.8 7.6
C6 -1.1 2.0 0.2
C7 0.2 -0.1 0.3
C8 0.4 0.7 -0.7
C9 -0.2 -1.3 0.3
C10 -0.5 -0.2 1.1
C11 0.3 0.0 -0.4
O12 0.1 0.1 -0.1
C13 -0.9 0.1 -0.5
O14 0.9 0.0 0.2
H15 -0.2 0.2 0.3
H16 -0.4 -0.1 -0.1
H17 -0.5 2.5 0.3
H18 17.2 -57.0 -9.2
H19 0.0 -0.1 0.5
H20 0.3 -0.3 0.2
H21 -0.1 0.0 0.0
H22 0.0 0.5 0.0
H23 0.2 0.0 -0.3
H24 -0.1 0.2 0.0

# C[C@H]1O[C@@H]1C=O

Positions:
C1 -0.730 -1.548 0.527
C2 -0.099 -0.193 0.582
O3 1.314 -0.135 0.427
C4 0.500 0.410 -0.618
C5 0.548 1.890 -0.726
O6 0.328 2.489 -1.750
H7 -1.799 -1.459 0.336
H8 -0.610 -2.004 1.362
H9 -0.278 -2.143 -0.263
H10 -0.474 0.486 1.342
H11 0.491 -0.141 -1.551
H12 0.794 2.410 0.218

Forces:
C1 -18.4 65.8 -121.5
C2 0.0 1.3 -3.2
O3 0.2 0.0 0.5
C4 -0.1 -0.3 0.2
C5 -0.1 0.9 -0.5
O6 0.2 -0.4 0.9
H7 0.3 1.1 -2.1
H8 18.5 -69.5 127.8
H9 -0.4 1.1 -2.0
H10 0.1 0.1 0.1
H11 -0.2 0.2 0.2
H12 0.0 -0.3 -0.3